Relaxed molecules: calculated positions (Å); atoms in the order of the SMILES, hydrogens last

atom x y z
O1 -1.755 4.214 -2.123
C2 -1.021 3.391 -1.671
O3 0.317 3.565 -1.552
C4 0.923 2.400 -0.971
C5 -0.206 1.717 -0.205
C6 0.008 0.282 0.189
C7 -1.055 -0.445 0.727
C8 -0.887 -1.763 1.122
C9 0.358 -2.369 0.983
C10 0.560 -3.775 1.462
F11 1.512 -4.407 0.770
F12 -0.557 -4.501 1.365
F13 0.931 -3.805 2.751
C14 1.426 -1.659 0.453
C15 1.247 -0.337 0.057
C16 -1.384 2.013 -1.125
Cl17 -1.448 0.889 -2.509
H18 1.741 2.734 -0.340
H19 1.304 1.769 -1.774
H20 -0.387 2.306 0.701
H21 -2.026 0.019 0.833
H22 -1.718 -2.320 1.530
H23 2.389 -2.134 0.343
H24 2.089 0.200 -0.356
H25 -2.362 2.017 -0.660

SMILES: O=C1OC[C@H](c2ccc(C(F)(F)F)cc2)[C@@H]1Cl

---

atom x y z
C1 -2.700 0.104 2.316
C2 -1.796 0.262 1.119
O3 -0.916 1.105 1.099
N4 -2.054 -0.589 0.086
C5 -1.403 -0.549 -1.173
C6 -0.087 -0.717 -1.322
C7 0.867 -1.023 -0.248
C8 2.294 -1.352 -0.601
C9 1.992 -0.029 0.031
B10 1.991 1.328 -0.756
O11 2.946 1.558 -1.706
O12 1.053 2.279 -0.525
H13 -3.224 -0.850 2.332
H14 -3.430 0.911 2.306
H15 -2.101 0.206 3.217
H16 -2.881 -1.153 0.169
H17 -2.042 -0.352 -2.022
H18 0.311 -0.595 -2.323
H19 0.444 -1.509 0.621
H20 2.791 -2.105 -0.009
H21 2.552 -1.353 -1.651
H22 2.224 0.049 1.086
H23 2.816 2.420 -2.111
H24 0.352 1.955 0.063

SMILES: CC(=O)N/C=C\[C@H]1C[C@H]1B(O)O